# Geometry and vibrations (calculated, isolated molecules, Å, at the energy minimum)

## C/C=C/N1[C@@H](C#N)N[C@H](S(N)(=O)=O)[C@H](F)[C@H]1C(=O)O, C9H13FN4O4S

32
C9H13FN4O4S
H -2.05 2.92 3.93
C -1.66 3.21 2.96
O 0.06 2.60 -1.18
H -2.40 1.48 1.81
O 1.01 -3.99 0.01
F 2.22 -1.27 0.43
C 0.32 -1.67 -0.94
H -0.70 3.71 3.12
C -1.50 2.02 2.06
O 0.66 0.98 -2.61
C -0.32 1.66 1.56
C 0.55 1.40 -1.48
H 1.82 1.18 0.21
N -0.04 0.52 0.79
C -1.12 -0.41 0.52
C 0.98 0.63 -0.23
N -0.65 -1.72 0.14
N 2.22 -3.22 -2.03
H 0.57 2.25 1.76
H -0.25 3.00 -2.00
O -0.15 -3.91 -2.20
N -2.69 0.59 -1.36
C -2.03 0.11 -0.54
H 2.15 -0.67 -1.49
H -2.35 3.93 2.53
H -0.23 -2.17 0.94
H 2.99 -3.52 -1.46
H -0.16 -1.32 -1.85
H -1.70 -0.51 1.43
C 1.49 -0.75 -0.63
H 2.19 -3.65 -2.95
S 0.78 -3.38 -1.26

Frequencies (harmonic, cm-1): 39, 51, 59, 75, 90, 92, 103, 124, 144, 166, 176, 194, 220, 232, 244, 251, 296, 316, 319, 347, 369, 379, 393, 415, 455, 508, 543, 553, 585, 598, 622, 629, 656, 703, 730, 753, 786, 810, 834, 894, 927, 932, 944, 950, 969, 998, 1064, 1065, 1085, 1097, 1126, 1134, 1171, 1189, 1201, 1216, 1243, 1278, 1295, 1317, 1328, 1340, 1369, 1373, 1380, 1385, 1404, 1418, 1424, 1427, 1488, 1508, 1516, 1588, 1722, 1805, 2283, 3033, 3059, 3083, 3093, 3095, 3117, 3142, 3163, 3170, 3514, 3539, 3656, 3756
Zero-point energy: 151.7 kcal/mol
Entropy at 298.15 K (vibrations below 60 cm^-1 counted as 60): 593.0 J/(mol K)
Rotational constants (GHz): 0.639, 0.234, 0.225

## C/C=C\N1[C@H](C#N)N[C@H](S(N)(=O)=O)[C@H](F)[C@H]1C(=O)O, C9H13FN4O4S

32
C9H13FN4O4S
O -3.86 -1.29 1.71
H 2.30 -3.18 1.02
C 1.42 0.18 -2.03
O 0.99 -2.59 -0.76
H -1.94 0.95 -0.13
N -1.86 -0.04 -0.32
H 1.92 2.26 -0.43
H 1.26 -0.54 -2.82
N -1.63 1.11 -3.49
H -1.40 -1.79 0.70
C 1.33 -1.86 0.13
H -4.08 1.16 1.99
F -0.17 1.10 1.73
C -0.08 -0.25 1.39
C -1.44 -0.71 0.89
S -2.71 -0.57 2.15
C 2.80 2.02 -1.02
C -0.88 -0.25 -1.37
H 3.60 1.71 -0.35
N -3.09 1.02 2.10
C -1.30 0.51 -2.56
H 3.19 0.85 -2.86
O 2.11 -2.25 1.15
H 1.84 0.15 0.58
C 2.49 0.98 -2.04
N 0.46 0.21 -0.97
H 3.14 2.94 -1.51
C 0.94 -0.39 0.26
H -0.88 -1.31 -1.63
H 0.23 -0.80 2.27
H -2.66 1.55 2.84
O -2.06 -0.87 3.38

Frequencies (harmonic, cm-1): 29, 44, 49, 61, 79, 89, 108, 127, 145, 151, 169, 204, 227, 243, 251, 275, 298, 310, 326, 358, 366, 403, 423, 460, 468, 498, 510, 543, 588, 596, 606, 646, 678, 690, 739, 748, 773, 818, 835, 901, 917, 939, 954, 957, 962, 1038, 1062, 1064, 1085, 1096, 1109, 1137, 1150, 1173, 1187, 1209, 1226, 1261, 1282, 1298, 1306, 1338, 1344, 1369, 1394, 1398, 1406, 1410, 1426, 1445, 1496, 1504, 1513, 1584, 1711, 1817, 2306, 3025, 3030, 3050, 3091, 3096, 3123, 3127, 3146, 3186, 3502, 3542, 3664, 3760
Zero-point energy: 151.6 kcal/mol
Entropy at 298.15 K (vibrations below 60 cm^-1 counted as 60): 593.7 J/(mol K)
Rotational constants (GHz): 0.511, 0.268, 0.230

## C/C=C\N1[C@H](C#N)N[C@@H](S(N)(=O)=O)[C@@H](F)[C@H]1C(=O)O, C9H13FN4O4S

32
C9H13FN4O4S
H 0.37 3.98 -0.96
C -0.68 1.20 -1.96
H -1.00 -2.47 0.73
O -3.01 -1.90 -1.11
C -0.67 -1.43 0.73
H -0.53 -1.46 -1.40
O 0.92 -0.95 3.60
H 0.81 0.62 1.67
C 1.84 -0.08 -1.35
C 0.81 -1.30 1.03
H -0.87 2.92 -3.09
C -0.61 3.50 -0.97
H -0.76 3.00 -0.01
H -4.04 0.10 -0.77
H 3.21 -2.83 2.04
N 1.28 0.07 0.95
F -1.40 -0.75 1.69
H -0.81 0.55 -2.82
N 2.86 -2.09 2.63
H 1.28 1.68 -0.35
C -0.96 -0.79 -0.64
N -0.43 0.56 -0.71
C -0.73 2.53 -2.09
H 3.34 -1.21 2.53
S 1.24 -1.95 2.65
C 0.99 0.63 -0.35
O -3.10 0.29 -0.65
O 0.71 -3.27 2.71
H -1.34 4.30 -1.07
C -2.47 -0.87 -0.84
N 2.42 -0.69 -2.14
H 1.35 -1.91 0.31

Frequencies (harmonic, cm-1): 39, 41, 53, 60, 72, 92, 98, 107, 146, 162, 178, 196, 200, 225, 260, 267, 297, 303, 317, 335, 403, 422, 460, 474, 488, 501, 531, 549, 581, 626, 637, 656, 683, 711, 744, 767, 785, 823, 842, 881, 893, 930, 938, 952, 963, 1004, 1040, 1064, 1077, 1084, 1112, 1134, 1166, 1181, 1208, 1212, 1227, 1256, 1282, 1312, 1326, 1344, 1359, 1367, 1377, 1396, 1400, 1415, 1434, 1442, 1496, 1500, 1503, 1592, 1714, 1814, 2280, 2969, 3030, 3058, 3097, 3110, 3114, 3123, 3128, 3185, 3501, 3540, 3661, 3758
Zero-point energy: 151.6 kcal/mol
Entropy at 298.15 K (vibrations below 60 cm^-1 counted as 60): 595.5 J/(mol K)
Rotational constants (GHz): 0.525, 0.266, 0.224

## NC(=O)C=C=CS, C4H5NOS

12
C4H5NOS
C -1.33 -0.45 1.01
H 2.64 1.10 0.19
N -1.64 0.77 0.50
O -1.99 -1.00 1.87
H -2.49 1.21 0.80
H 1.17 -0.20 -2.45
C 1.36 0.00 -1.41
H 0.14 -2.05 0.91
S 2.70 1.11 -1.15
C -0.10 -1.10 0.46
H -1.11 1.16 -0.26
C 0.65 -0.57 -0.48

Frequencies (harmonic, cm-1): 48, 73, 137, 178, 211, 259, 372, 450, 536, 564, 586, 663, 730, 805, 893, 898, 970, 1094, 1103, 1257, 1369, 1391, 1619, 1760, 2003, 2708, 3176, 3183, 3610, 3750
Zero-point energy: 52.0 kcal/mol
Entropy at 298.15 K (vibrations below 60 cm^-1 counted as 60): 380.8 J/(mol K)
Rotational constants (GHz): 6.584, 0.882, 0.831

## C1OC[C@H]2SCC[C@@H]2O1, C6H10O2S

19
C6H10O2S
H 1.41 0.39 2.60
C -0.93 0.10 0.24
H 0.58 -1.83 -1.73
H -2.62 -1.20 -0.27
C 1.13 1.29 0.64
C 0.07 -0.93 -2.09
O -1.30 -1.03 -1.80
H 0.60 1.96 2.65
S -0.93 0.19 2.05
H 0.15 -0.84 -3.17
H 2.22 1.33 0.55
H 0.71 2.22 0.26
C -1.54 -1.13 -0.40
H -1.07 -2.04 0.00
C 0.71 1.04 2.09
O 0.68 0.20 -1.53
C 0.54 0.13 -0.12
H -1.42 0.98 -0.18
H 1.00 -0.81 0.23

Frequencies (harmonic, cm-1): 103, 174, 225, 303, 359, 392, 433, 443, 517, 546, 658, 688, 843, 862, 890, 952, 981, 991, 1025, 1057, 1071, 1110, 1112, 1153, 1195, 1203, 1220, 1248, 1262, 1294, 1313, 1334, 1338, 1386, 1389, 1417, 1439, 1496, 1508, 1511, 1519, 2955, 2967, 3008, 3063, 3069, 3080, 3119, 3130, 3140, 3160
Zero-point energy: 101.0 kcal/mol
Entropy at 298.15 K (vibrations below 60 cm^-1 counted as 60): 361.3 J/(mol K)
Rotational constants (GHz): 2.676, 1.191, 0.872

## O=[N+]([O-])c1ccc2ccc(CO)cc2n1, C10H8N2O3

23
C10H8N2O3
C 2.45 -0.92 -0.81
C -0.03 0.98 0.87
H -0.20 -2.68 -1.92
C -1.65 -0.90 -0.43
H 0.62 1.70 1.35
H -3.28 0.13 0.48
O 4.54 -0.02 -0.33
H -1.30 2.76 2.27
C -2.05 2.07 1.88
C 0.40 -1.93 -1.40
C -1.39 1.02 1.02
H -2.53 1.59 2.74
C 0.57 -0.01 0.06
C -2.21 0.07 0.36
H -2.27 -1.63 -0.94
N 1.93 -0.00 -0.07
O -3.09 2.75 1.20
C -0.24 -0.96 -0.60
O 4.44 -1.77 -1.61
H 2.30 -2.64 -2.11
H -2.70 3.21 0.46
C 1.76 -1.93 -1.52
N 3.94 -0.89 -0.92

Frequencies (harmonic, cm-1): 21, 43, 94, 101, 156, 203, 257, 271, 320, 336, 365, 411, 416, 480, 512, 548, 587, 617, 630, 667, 749, 757, 790, 801, 828, 844, 873, 915, 957, 968, 989, 993, 1001, 1076, 1118, 1162, 1176, 1198, 1209, 1232, 1278, 1323, 1363, 1375, 1387, 1413, 1425, 1472, 1486, 1511, 1540, 1606, 1628, 1649, 1676, 3036, 3098, 3182, 3192, 3193, 3201, 3253, 3834
Zero-point energy: 106.9 kcal/mol
Entropy at 298.15 K (vibrations below 60 cm^-1 counted as 60): 458.5 J/(mol K)
Rotational constants (GHz): 1.610, 0.309, 0.263